Bonds broken and formed, computed (gas phase, 298.15 K, bond dissociation enthalpies in kJ/mol, ±1.8 kJ/mol):

CCC(=O)O + S -> CCC(=O)S + O: ΔH 30.7 kJ/mol
  broken: C-O in CCC(=O)O 457.8, S-H in S 380.5
  formed: C-S in CCC(=O)S 311.2, O-H in O 496.4

CCC(C)C + N -> CCC(C)(C)N + [H][H]: ΔH 60.4 kJ/mol
  broken: C-H in CCC(C)C 405.5, N-H in N 448.6
  formed: C-N in CCC(C)(C)N 358.3, H-H in [H][H] 435.4